# Calculated enthalpies of isomers of C8H6N4O (isolated molecules, 298.15 K, ±1 kJ/mol)

| isomer | enthalpy above the lowest of these (kJ/mol) |
| --- | --- |
| O/N=C/c1cccc2nncnc12 | 0.0 |
| O/N=C\c1cccc2nncnc12 | 8.1 |